**Isomers (computed, isolated molecules, 298.15 K)**

C11H10F3NO (±0.3 kcal/mol):

isomer                                 ΔH relative to the lowest isomer listed (kcal/mol)
FC(F)(F)O/C=C/[C@@H]1C[C@@H]1c1ccncc1  1.2
FC(F)(F)O/C=C\[C@@H]1C[C@H]1c1ccncc1   0.5
FC(F)(F)O/C=C\[C@@H]1C[C@@H]1c1ccncc1  0.3
FC(F)(F)O/C=C/[C@@H]1C[C@H]1c1ccncc1   0.0

C13H18O3S (±0.3 kcal/mol):

isomer                                     ΔH relative to the lowest isomer listed (kcal/mol)
COc1ccc([C@@H]2CC[C@@H](S(C)(=O)=O)C2)cc1  0.4
COc1ccc([C@@H]2CC[C@H](S(C)(=O)=O)C2)cc1   0.0

C9H11N7O3S3 (±0.3 kcal/mol):

isomer                                                ΔH relative to the lowest isomer listed (kcal/mol)
CS(=O)(=O)[C@@H]1[C@H](Sc2nnsn2)c2[nH]cnc2CN1C(N)=O   3.8
CS(=O)(=O)[C@@H]1[C@@H](Sc2nnsn2)c2[nH]cnc2CN1C(N)=O  0.0

C5H8N2O3 (±0.2 kcal/mol):

isomer                        ΔH relative to the lowest isomer listed (kcal/mol)
NC(=O)[C@@H]1COC(=O)[C@@H]1N  1.7
NC(=O)[C@@H]1COC(=O)[C@H]1N   0.0

C7H12NOP (±0.2 kcal/mol):

isomer            ΔH relative to the lowest isomer listed (kcal/mol)
CP(C)/C=C\OCCC#N  3.0
CP(C)/C=C/OCCC#N  0.0

C6H10N2O5 (±0.2 kcal/mol):

isomer                                              ΔH relative to the lowest isomer listed (kcal/mol)
O=[N+]([O-])[C@@H]1CC[C@H](O)C[C@@H]1[N+](=O)[O-]   2.2
O=[N+]([O-])[C@@H]1CC[C@@H](O)C[C@@H]1[N+](=O)[O-]  1.3
O=[N+]([O-])[C@@H]1CC[C@@H](O)C[C@H]1[N+](=O)[O-]   0.9
O=[N+]([O-])[C@@H]1CC[C@H](O)C[C@H]1[N+](=O)[O-]    0.0

C6H11BrOS (±0.4 kcal/mol):

isomer                         ΔH relative to the lowest isomer listed (kcal/mol)
C[S@@](=O)C[C@@H](Br)C1CC1     37.0
C=CCC[C@@H](Br)[S@](C)=O       33.5
C=C(C)[C@@H](Br)C[S@](C)=O     29.4
C[S@@](=O)[C@H]1CC[C@H](Br)C1  13.9
CS[C@@H]1CCC[C@@H](Br)O1       4.8
CC(=O)C[C@@H](Br)CCS           0.0

C5H9NO (±0.3 kcal/mol):

isomer                 ΔH relative to the lowest isomer listed (kcal/mol)
C/C(=N\O)C1CC1         50.5
C=CCC/C=N/O            50.2
C=C[C@@H]1N[C@@H]1CO   41.2
N/C=C\C[C@@H]1CO1      37.1
CC#C[C@@](C)(N)O       32.8
C[C@@H]1C[C@H]1C(N)=O  0.0